# Computed reaction energies (gas phase, 298.15 K, ±0.8 kcal/mol)

reaction: heat of reaction (kcal/mol)
CC(=O)c1cc2cccc(Br)c2[nH]1 + nitric acid, O[N+](=O)[O-] = CC(=O)c1cc2ccc([N+](=O)[O-])c(Br)c2[nH]1 + water, O: -24.1
CC(=O)c1cc2cccc(Br)c2[nH]1 + hydroxylamine, NO = CC(=NO)c1cc2cccc(Br)c2[nH]1 + water, O: -10.1
CC(=O)c1cc2cccc(Br)c2[nH]1 + methane, C = acetaldehyde, CC=O + Cc1cc2cccc(Br)c2[nH]1: 12.1
CC(=O)c1cc2cccc(Br)c2[nH]1 + methylamine, CN = CN=C(C)c1cc2cccc(Br)c2[nH]1 + water, O: -1.7
CC(=O)c1cc2cccc(C(C)(C)C)c2[nH]1 + chlorine, ClCl = CC(=O)c1cc2cccc(C(C)(C)CCl)c2[nH]1 + hydrogen chloride, Cl: -28.0
CC(=O)c1cc2cccc(C(C)(C)C)c2[nH]1 + methylamine, CN = CN=C(C)c1cc2cccc(C(C)(C)C)c2[nH]1 + water, O: -1.1
CC(=O)c1cc2cccc(C(C)(C)C)c2[nH]1 + methane, C = CC(=O)c1cc2cccc(C)c2[nH]1 + isobutane, CC(C)C: 1.8
CC(=O)c1cc2cccc(C(C)(C)C)c2[nH]1 + hydroxylamine, NO = CC(=NO)c1cc2cccc(C(C)(C)C)c2[nH]1 + water, O: -10.0
CC(=O)c1cc2cccc(C(C)=O)c2[nH]1 + hydroxylamine, NO = CC(=O)c1cc2cccc(C(C)=NO)c2[nH]1 + water, O: -10.1
CC(=O)c1cc2cccc(C(C)=O)c2[nH]1 + chlorine, ClCl = CC(=O)c1cccc2cc(C(=O)CCl)[nH]c12 + hydrogen chloride, Cl: -23.8
CC(=O)c1cc2cccc(C(C)=O)c2[nH]1 + hydrogen, [H][H] = CC(=O)c1cc2cccc(C(C)O)c2[nH]1: -10.3
CC(=O)c1cc2cccc(C(C)=O)c2[nH]1 + methane, C = CC(=O)c1cccc2cc(C)[nH]c12 + acetaldehyde, CC=O: 11.1
CC(=O)c1cc2cccc(C(N)=O)c2[nH]1 + hydroxylamine, NO = CC(=NO)c1cc2cccc(C(N)=O)c2[nH]1 + water, O: -10.9
CC(=O)c1cc2cccc(C(N)=O)c2[nH]1 + nitric acid, O[N+](=O)[O-] = CC(=O)c1cc2ccc([N+](=O)[O-])c(C(N)=O)c2[nH]1 + water, O: -24.2
CC(=O)c1cc2cccc(C(N)=O)c2[nH]1 + water, O = CC(=O)c1cc2cccc(C(=O)O)c2[nH]1 + ammonia, N: 0.2
CC(=O)c1cc2cccc(C(N)=O)c2[nH]1 + nitric acid, O[N+](=O)[O-] = CC(=O)c1cc2cc([N+](=O)[O-])cc(C(N)=O)c2[nH]1 + water, O: -31.4
CC(=O)c1cc2cccc(C)c2[nH]1 + hydroxylamine, NO = CC(=NO)c1cc2cccc(C)c2[nH]1 + water, O: -10.0
CC(=O)c1cc2cccc(C)c2[nH]1 + water, O = Cc1cccc2cc(C(C)(O)O)[nH]c12: -0.1
CC(=O)c1cc2cccc(C)c2[nH]1 + methanol, CO = COC(C)(O)c1cc2cccc(C)c2[nH]1: -4.1
CC(=O)c1cc2cccc(CN)c2[nH]1 + methanol, CO = COC(C)(O)c1cc2cccc(CN)c2[nH]1: -4.2
CC(=O)c1cc2cccc(CN)c2[nH]1 + methane, C = ethane, CC + NCc1cccc2cc(C=O)[nH]c12: 9.7
CC(=O)c1cc2cccc(CN)c2[nH]1 + hydrogen, [H][H] = CC(O)c1cc2cccc(CN)c2[nH]1: -9.8
CC(=O)c1cc2cccc(CN)c2[nH]1 + chlorine, ClCl = NCc1cccc2cc(C(=O)CCl)[nH]c12 + hydrogen chloride, Cl: -24.0
CC(=O)c1cc2cccc(CO)c2[nH]1 + methane, C = ethane, CC + O=Cc1cc2cccc(CO)c2[nH]1: 9.8
CC(=O)c1cc2cccc(CO)c2[nH]1 + methylamine, CN = CN=C(C)c1cc2cccc(CO)c2[nH]1 + water, O: -1.3
CC(=O)c1cc2cccc(CO)c2[nH]1 + chlorine, ClCl = CC(=O)c1cc2c(Cl)ccc(CO)c2[nH]1 + hydrogen chloride, Cl: -30.1
CC(=O)c1cc2cccc(CO)c2[nH]1 + hydrogen cyanide, C#N = CC(O)(C#N)c1cc2cccc(CO)c2[nH]1: -5.0
CC(=O)c1cc2cccc(N(C)C)c2[nH]1 + methane, C = acetaldehyde, CC=O + Cc1cc2cccc(N(C)C)c2[nH]1: 13.3
CC(=O)c1cc2cccc(N(C)C)c2[nH]1 + nitric acid, O[N+](=O)[O-] = CC(=O)c1cc2c([N+](=O)[O-])ccc(N(C)C)c2[nH]1 + water, O: -32.1
CC(=O)c1cc2cccc(N(C)C)c2[nH]1 + hydrogen, [H][H] = CC(O)c1cc2cccc(N(C)C)c2[nH]1: -9.4
CC(=O)c1cc2cccc(N(C)C)c2[nH]1 + water, O = CN(C)c1cccc2cc(C(C)(O)O)[nH]c12: -0.2